## Reaction thermochemistry, calculated (isolated molecules, 298.15 K, machine-learned potential, ±3 kJ/mol)

| reaction | type | reaction enthalpy (kJ/mol) | Gibbs energy of reaction (kJ/mol) | log10 K |
| --- | --- | --- | --- | --- |
| CC(=O)NC1CC(O)(F)SCN1 + C -> CC + O=CNC1CC(O)(F)SCN1 | exchange of groups with methane | 49.2 | 46.6 | -8.2 |
| CC(=O)NC1CC(O)(F)SCN1 -> CC(=O)NC1C=C(F)SCN1 + O | loss of water | 95.4 | 43.3 | -7.6 |
| CC(=O)NC1CC(O)(F)SCN1 + OO -> CC(=O)NC1CC(O)(F)S(=O)CN1 + O | oxidation of the sulfur atom with hydrogen peroxide | -214.0 | -209.9 | 36.8 |
| CC(=O)NC1CC(O)(F)SCN1 + ClCl -> O=C(CCl)NC1CC(O)(F)SCN1 + Cl | chlorination of a saturated carbon | -100.5 | -97.5 | 17.1 |
| CC(=O)NC1CC1NCc1nnc[nH]1 + ClCl -> CC(=O)NC1(Cl)CC1NCc1nnc[nH]1 + Cl | chlorination of a saturated carbon | -108.4 | -104.2 | 18.3 |
| CC(=O)NC1CC1NCc1nnc[nH]1 + ClCl -> CC(=O)NC1CC1NCc1nnc(Cl)[nH]1 + Cl | chlorination of the aromatic ring | -105.1 | -102.1 | 17.9 |
| CC(=O)NC1CC1NCc1nnc[nH]1 + ClCl -> CC(=O)NC1CC1(Cl)NCc1nnc[nH]1 + Cl | chlorination of a saturated carbon | -127.9 | -123.3 | 21.6 |
| CC(=O)NC1CC1NCc1nnc[nH]1 + [H][H] -> CC(=O)NCC(C)NCc1nnc[nH]1 | opening of the three-membered ring with hydrogen | -133.5 | -101.4 | 17.8 |